Computed geometry (gas phase, Å, at the energy minimum):

23
C7H13ClO2
H -0.60 -1.99 0.18
C 1.35 0.62 -1.82
O 0.69 1.65 -1.12
C -0.70 -2.04 1.25
H 1.09 -0.41 -3.68
C 0.55 0.28 -3.04
H 0.66 2.71 0.57
H 0.29 1.18 -3.60
C -0.48 0.52 1.24
H -0.25 -2.91 1.71
H 2.35 0.96 -2.14
C 1.16 1.81 0.19
C -1.96 -1.49 1.86
H -0.86 1.38 1.80
H 2.25 1.95 0.20
C -0.66 -0.75 2.01
H -2.70 -1.08 1.19
Cl -0.99 -0.52 -2.61
H -2.36 -1.98 2.73
O 0.91 0.71 1.00
H -1.02 0.46 0.29
H -0.20 -0.77 2.99
H 1.47 -0.26 -1.19
SMILES: ClCCOCOCC1CC1

33
C15H15ClO2
C 1.23 2.74 0.12
C -0.16 -2.06 0.62
C -0.21 1.64 1.86
H 1.17 3.01 -0.93
C 0.56 -1.51 -0.44
C -0.95 1.59 -0.42
H 3.01 1.91 -1.59
H 1.30 3.65 0.71
C 0.09 -1.68 -1.74
H 0.52 1.93 2.60
C -1.34 0.94 2.26
H -2.73 -3.45 -1.09
H -1.89 -3.17 1.22
H 3.83 0.83 -0.40
C 2.88 1.27 -0.72
C 1.82 -0.75 -0.16
H -2.82 0.58 -0.78
C -1.81 -2.92 -0.91
H -1.51 0.68 3.29
O 2.44 2.02 0.38
C -2.09 0.89 -0.04
H 0.64 -1.24 -2.56
H 1.78 -0.33 0.84
C -1.09 -2.37 -1.97
H 2.70 -1.41 -0.22
H -0.79 1.81 -1.46
H 0.20 -1.92 1.64
H -1.45 -2.49 -2.98
C -0.00 1.97 0.52
Cl -3.69 -0.30 1.78
C -2.28 0.57 1.29
O 1.97 0.29 -1.12
C -1.33 -2.76 0.39
SMILES: Clc1ccc(COCOCc2ccccc2)cc1

30
C13H13ClO2S
H 0.77 2.01 -0.21
C 1.38 -3.03 -0.05
H -2.58 0.42 -0.29
C 2.59 -4.38 -1.48
H 3.36 -0.37 0.07
C 2.36 -0.66 -0.24
H 0.62 -2.76 0.66
O -0.21 0.33 -0.94
Cl -4.49 2.83 3.46
C 2.28 -2.12 -0.55
H 2.95 -5.24 -2.04
H 1.66 -0.44 0.57
H -0.39 2.30 -1.51
C -3.26 2.51 2.29
C -1.11 2.99 1.35
C -3.45 1.48 1.36
H 0.97 -5.19 -0.32
C 0.79 0.01 -1.87
C -0.21 1.71 -0.61
H -1.97 4.05 3.01
H -4.36 0.90 1.39
H 0.74 0.65 -2.75
O 2.08 0.17 -1.37
H 0.60 -1.03 -2.14
H -0.20 3.57 1.35
C -1.28 1.97 0.41
C -2.10 3.27 2.29
S 3.34 -2.86 -1.69
C 1.57 -4.33 -0.58
C -2.45 1.22 0.43
SMILES: Clc1ccc(COCOCc2cccs2)cc1

26
C8H13F3O2
H -1.06 3.62 -1.79
H -1.00 3.68 0.71
H 1.52 0.33 0.33
H -1.78 2.09 0.76
C -1.10 2.72 0.20
H 0.59 -0.77 2.73
C 0.19 1.94 -0.15
H 1.04 1.31 1.73
C -1.44 2.73 -1.30
F 1.73 -4.45 0.24
H -2.48 2.57 -1.59
F 2.29 -2.81 -1.04
H -0.11 -1.89 -0.63
F 0.68 -4.12 -1.62
H -0.99 0.59 -1.38
H -0.59 -3.24 0.42
H -0.90 -1.61 2.16
C 0.02 -1.10 1.86
H 0.16 1.51 -2.37
C 0.69 0.87 0.78
C 0.24 -2.62 0.10
C -0.47 1.54 -1.48
H 1.01 2.64 -0.33
O 0.88 -2.00 1.19
O -0.38 -0.03 1.06
C 1.25 -3.51 -0.58
SMILES: FC(F)(F)COCOCC1CCC1